Tautomeric equilibria, calculated (isolated molecules, 298.15 K, from a machine-learned potential, ±0.016 eV)

tautomer A	tautomer B	ΔH (A to B) (eV)	ΔG (A to B) (eV)
C=C(O)NC(C)F	CC(=O)NC(C)F	-0.976	-1.022
CC(O)=NC(C)F	CC(=O)NC(C)F	-0.498	-0.542
N=C(O)CC=NCBr	NC(=O)CC=NCBr	-0.567	-0.574
N=C(O)C=CNCBr	NC(=O)CC=NCBr	-0.271	-0.302
NC(=O)C=CNCBr	NC(=O)CC=NCBr	0.343	0.333
NC(O)=CC=NCBr	NC(=O)CC=NCBr	-0.169	-0.200
O=Cc1c[nH]c(=O)cn1	O=Cc1cnc(O)cn1	-0.013	-0.009
O=CC1C=NC(=O)C=N1	O=Cc1cnc(O)cn1	-1.196	-1.159
O=C1C=NC(=CO)C=N1	O=Cc1cnc(O)cn1	-0.682	-0.679
C#CCNC=C[N+](=O)[O-]	C#CCN=CC[N+](=O)[O-]	0.238	0.205
C#CCN=CC=[N+]([O-])O	C#CCN=CC[N+](=O)[O-]	-0.170	-0.221
C#CCNC=C=[N+]([O-])O	C#CCN=CC[N+](=O)[O-]	-1.634	-1.604
C=C(O)N(C)CSC	CSCN(C)C(C)=O	-1.023	-1.066
NCC1=CCC(=O)O1	NCc1ccc(O)o1	0.521	0.500